# Reaction thermochemistry, calculated (gas phase, 298.15 K, ±2 kJ/mol)

reaction	type	ΔH (kJ/mol)	Gibbs energy of reaction (kJ/mol)
O=C=Cc1ccccc1[N+](=O)[O-] + water, O ⇌ O=C=Cc1ccccc1 + nitric acid, O[N+](=O)[O-]	reverse of the nitration of the aromatic ring with nitric acid	122.5	113.3
O=C=Cc1ccc([N+](=O)[O-])cc1 + water, O ⇌ O=C=Cc1ccccc1 + nitric acid, O[N+](=O)[O-]	reverse of the nitration of the aromatic ring with nitric acid	129.8	123.9
O=C=Cc1cccc(Cl)c1 + hydrogen chloride, Cl ⇌ O=C=Cc1ccccc1 + chlorine, ClCl	reverse of the chlorination of the aromatic ring	123.0	120.7
O=C=Cc1ccccc1Cl + hydrogen chloride, Cl ⇌ O=C=Cc1ccccc1 + chlorine, ClCl	reverse of the chlorination of the aromatic ring	124.3	120.4
ketene, C=C=O + toluene, Cc1ccccc1 ⇌ O=C=Cc1ccccc1 + methane, C	reverse of the exchange of groups with methane	-15.7	-8.1
CN(C)CNCCS ⇌ CN(C)CN=CCS + hydrogen, [H][H]	reverse of the hydrogenation of the C=N bond	86.3	48.4
CC=NCN(C)C + methanethiol, CS ⇌ CN(C)CN=CCS + methane, C	reverse of the exchange of groups with methane	-13.6	-4.1
CN(C)C(Cl)N=CCS + hydrogen chloride, Cl ⇌ CN(C)CN=CCS + chlorine, ClCl	reverse of the chlorination of a saturated carbon	147.3	145.1
CN(C)CN=CC(S)Cl + hydrogen chloride, Cl ⇌ CN(C)CN=CCS + chlorine, ClCl	reverse of the chlorination of a saturated carbon	110.2	106.9
C=NCN(C)C + CCS ⇌ CN(C)CN=CCS + methane, C	reverse of the exchange of groups with methane	-35.1	-26.5
O=[N+]([O-])c1c(O)noc1F + water, O ⇌ Oc1cc(F)on1 + nitric acid, O[N+](=O)[O-]	reverse of the nitration of the aromatic ring with nitric acid	90.0	83.3
Oc1noc(F)c1Cl + hydrogen chloride, Cl ⇌ Oc1cc(F)on1 + chlorine, ClCl	reverse of the chlorination of the aromatic ring	90.5	89.2
CCCF + fluoromethane, CF ⇌ FCCCF + methane, C	reverse of the exchange of groups with methane	-25.0	-18.3
2 CCF ⇌ FCCCF + methane, C	reverse of the exchange of groups with methane	-8.5	1.1
FCCC(F)Cl + hydrogen chloride, Cl ⇌ FCCCF + chlorine, ClCl	reverse of the chlorination of a saturated carbon	129.3	128.6
FCC(Cl)CF + hydrogen chloride, Cl ⇌ FCCCF + chlorine, ClCl	reverse of the chlorination of a saturated carbon	115.7	114.6
NNc1nc([N+](=O)[O-])cnc1S + water, O ⇌ NNc1nccnc1S + nitric acid, O[N+](=O)[O-]	reverse of the nitration of the aromatic ring with nitric acid	116.2	110.9
NNc1nc(Cl)cnc1S + hydrogen chloride, Cl ⇌ NNc1nccnc1S + chlorine, ClCl	reverse of the chlorination of the aromatic ring	124.5	122.8
NNc1ncc([N+](=O)[O-])nc1S + water, O ⇌ NNc1nccnc1S + nitric acid, O[N+](=O)[O-]	reverse of the nitration of the aromatic ring with nitric acid	116.8	112.1
NNc1ncc(Cl)nc1S + hydrogen chloride, Cl ⇌ NNc1nccnc1S + chlorine, ClCl	reverse of the chlorination of the aromatic ring	121.0	119.2
OC(CCl)CCl + hydrogen chloride, Cl ⇌ CC(O)CCl + chlorine, ClCl	reverse of the chlorination of a saturated carbon	114.7	112.3
C=CCCl + water, O ⇌ CC(O)CCl	reverse of the loss of water	-61.2	-13.4
CC=CCl + water, O ⇌ CC(O)CCl	reverse of the loss of water	-50.7	-2.0
ethane, CC + OCCCl ⇌ CC(O)CCl + methane, C	reverse of the exchange of groups with methane	-29.8	-25.7
chloroethane, CCCl + ethanol, CCO ⇌ CC(O)CCl + methane, C	reverse of the exchange of groups with methane	-32.0	-22.1
CC(O)C(Cl)Cl + hydrogen chloride, Cl ⇌ CC(O)CCl + chlorine, ClCl	reverse of the chlorination of a saturated carbon	111.4	108.7
C=C(C)O + hydrogen chloride, Cl ⇌ CC(O)CCl	reverse of the loss of hydrogen chloride	-42.9	1.3
CC(O)CO + hydrogen chloride, Cl ⇌ CC(O)CCl + water, O	reverse of the exchange of chlorine for hydroxyl	-24.9	-26.7